Calculated positions (pm), a relaxed molecule. Atoms in the order of the SMILES, hydrogens last

{"atoms": ["C", "C", "O", "C", "C", "C", "O", "C", "O", "C", "C", "C", "C", "O", "H", "H", "H", "H", "H", "H", "H", "H", "H", "H", "H", "H", "H", "H"],
 "positions": [[-186.9, -182.9, 242.1], [-168.9, -47.0, 180.2], [-178.8, 54.1, 247.5], [-138.7, -44.8, 32.9], [-122.4, 92.4, -32.0], [-2.2, 178.3, 6.9], [-16.1, 241.7, 133.0], [132.9, 104.8, 9.3], [141.8, 19.2, 121.6], [157.3, 22.2, -111.9], [191.6, -107.5, -130.8], [199.2, -126.1, -272.9], [169.3, -6.4, -328.3], [143.3, 85.9, -231.4], [-93.5, -238.4, 233.6], [-263.2, -239.2, 188.4], [-214.5, -172.8, 346.6], [-50.2, -106.7, 17.1], [-220.8, -97.9, -16.4], [-211.9, 152.3, -14.0], [-116.8, 76.4, -139.8], [5.9, 257.3, -68.0], [-84.5, 194.0, 182.3], [210.1, 182.3, 16.0], [120.8, 75.5, 197.0], [210.1, -179.5, -53.2], [224.2, -216.3, -326.0], [162.6, 28.9, -429.5]]}

Bonds of each atom but hydrogen, with their lengths:
C1: C2 150.4, H15 109.0, H16 109.0, H17 108.6
C2: C1 150.4, O3 121.9, C4 150.4
O3: C2 121.9
C4: C2 150.4, C5 152.6, H18 109.1, H19 109.5
C5: C4 152.6, C6 152.8, H20 109.2, H21 109.1
C6: C5 152.8, O7 141.8, C8 153.8, H22 109.2
O7: C6 141.8, H23 96.9
C8: C6 153.8, O9 141.5, C10 148.7, H24 109.6
O9: C8 141.5, H25 96.4
C10: C8 148.7, C11 135.5, O14 136.1
C11: C10 135.5, C12 143.5, H26 107.5
C12: C11 143.5, C13 135.2, H27 107.6
C13: C12 135.2, O14 136.3, H28 107.4
O14: C10 136.1, C13 136.3

Double bond: C2=O3
Aromatic bonds: C10:C11, C10:O14, C11:C12, C12:C13, C13:O14

SMILES: CC(=O)CC[C@@H](O)[C@@H](O)c1ccco1